## Calculated electron affinities of radicals (isolated molecules, 298.15 K, ±0.5 kcal/mol)

radical: anion | electron affinity (kcal/mol)
O=C(Oc1ccccc1)[C]1CC1: O=C(Oc1ccccc1)[C-]1CC1 | 46.4